# Conformers (calculated, gas phase, atoms numbered as in the SMILES, hydrogens last, ±0.4 kJ/mol)

## NC[C@@H](F)Oc1nn[nH]n1

conformer,shape,relative energy (kJ/mol)
1,H11-N1-C2-C3 -59°; N1-C2-C3-F4 -59°; C2-C3-O5-C6 167°; C3-O5-C6-N7 -9°,0.00
2,H11-N1-C2-C3 -169°; N1-C2-C3-F4 178°; C2-C3-O5-C6 164°; C3-O5-C6-N7 -4°,0.87
3,H11-N1-C2-C3 -170°; N1-C2-C3-F4 177°; C2-C3-O5-C6 164°; C3-O5-C6-N7 -179°,1.24
4,H11-N1-C2-C3 -56°; N1-C2-C3-F4 59°; C2-C3-O5-C6 166°; C3-O5-C6-N7 -8°,1.89
5,H11-N1-C2-C3 -57°; N1-C2-C3-F4 59°; C2-C3-O5-C6 166°; C3-O5-C6-N7 177°,3.60

16
NC[C@@H](F)Oc1nn[nH]n1 conformer 1, 0.00 kJ/mol
N -1.556 1.903 1.489
C -0.791 2.048 0.268
C 0.254 0.982 0.032
F 1.144 0.967 1.078
O -0.400 -0.262 -0.000
C 0.315 -1.287 -0.471
N 1.518 -1.186 -1.068
N 1.846 -2.414 -1.400
N 0.851 -3.167 -0.997
N -0.146 -2.524 -0.402
H -2.036 1.013 1.496
H -0.937 1.908 2.289
H -1.467 2.047 -0.586
H -0.276 3.008 0.279
H 0.831 1.130 -0.880
H 0.851 -4.164 -1.125

16
NC[C@@H](F)Oc1nn[nH]n1 conformer 2, 0.87 kJ/mol
N -0.483 -1.183 -2.238
C 0.502 -1.681 -1.292
C 0.253 -1.045 0.049
F 1.141 -1.543 0.964
O 0.493 0.333 -0.098
C 0.016 1.118 0.871
N -0.722 0.702 1.918
N -0.990 1.787 2.608
N -0.414 2.771 1.959
N 0.237 2.422 0.856
H -0.459 -1.721 -3.091
H -0.278 -0.224 -2.481
H 0.372 -2.754 -1.169
H 1.545 -1.491 -1.561
H -0.753 -1.214 0.425
H -0.461 3.723 2.281

16
NC[C@@H](F)Oc1nn[nH]n1 conformer 3, 1.24 kJ/mol
N -1.525 1.950 -0.700
C -0.367 2.121 0.162
C 0.482 0.882 0.078
F 1.614 1.045 0.831
O -0.272 -0.169 0.626
C 0.144 -1.406 0.348
N -0.531 -2.473 0.819
N 0.117 -3.518 0.366
N 1.121 -3.046 -0.336
N 1.198 -1.720 -0.386
H -2.030 2.819 -0.791
H -2.160 1.275 -0.297
H 0.233 2.953 -0.202
H -0.592 2.297 1.218
H 0.784 0.637 -0.939
H 1.784 -3.645 -0.795

16
NC[C@@H](F)Oc1nn[nH]n1 conformer 4, 1.89 kJ/mol
N 2.872 -1.393 -0.274
C 2.074 -0.183 -0.266
C 0.622 -0.406 0.081
F 0.534 -0.971 1.331
O -0.003 0.850 0.119
C -1.339 0.840 0.118
N -2.109 -0.249 -0.078
N -3.347 0.187 -0.028
N -3.260 1.477 0.188
N -2.026 1.956 0.293
H 2.797 -1.868 0.615
H 2.552 -2.035 -0.986
H 2.483 0.518 0.461
H 2.122 0.292 -1.245
H 0.101 -1.073 -0.604
H -4.074 2.060 0.272

## O=C(NC1CC1)N[C@@H]1CSc2ccc3cnnnc3c21

conformer,shape,relative energy (kJ/mol)
1,O1-C2-N3-C4 168°; C2-N3-C4-C5 82°; O1-C2-N7-C8 16°; C2-N7-C8-C9 -69°; hydrogen bond N7-H···N18 2.07 Å,0.00
2,O1-C2-N3-C4 -162°; C2-N3-C4-C5 -80°; O1-C2-N7-C8 17°; C2-N7-C8-C9 -70°; hydrogen bond N7-H···N18 2.04 Å,1.98
3,O1-C2-N3-C4 -170°; C2-N3-C4-C5 -79°; O1-C2-N7-C8 -18°; C2-N7-C8-C9 73°,5.59
4,O1-C2-N3-C4 172°; C2-N3-C4-C5 144°; O1-C2-N7-C8 21°; C2-N7-C8-C9 -79°,7.45

## O=S(=O)(Nc1nnn[nH]1)c1nnc[nH]1

conformer,shape,relative energy (kJ/mol)
1,O1-S2-N4-C5 -165°; S2-N4-C5-N6 136°; O1-S2-C10-N11 -173°; hydrogen bond N9-H···N11 2.08 Å,0.00
2,O1-S2-N4-C5 179°; S2-N4-C5-N6 156°; O1-S2-C10-N11 -177°; hydrogen bond N9-H···O3 2.27 Å,3.77
3,O1-S2-N4-C5 173°; S2-N4-C5-N6 28°; O1-S2-C10-N11 -3°; hydrogen bond N14-H···N6 2.09 Å,14.04

18
O=S(=O)(Nc1nnn[nH]1)c1nnc[nH]1 conformer 1, 0.00 kJ/mol
O -2.139 1.324 0.974
S -1.420 0.477 0.085
O -2.041 -0.361 -0.872
N -0.297 1.425 -0.637
C 0.383 1.022 -1.782
N 0.614 1.774 -2.826
N 1.358 0.991 -3.659
N 1.554 -0.175 -3.151
N 0.952 -0.176 -1.946
C -0.422 -0.553 1.099
N 0.486 -1.387 0.670
N 1.038 -1.987 1.778
C 0.430 -1.487 2.824
N -0.500 -0.569 2.449
H -0.487 2.415 -0.565
H 0.985 -0.962 -1.301
H 0.625 -1.757 3.846
H -1.120 -0.014 3.015

18
O=S(=O)(Nc1nnn[nH]1)c1nnc[nH]1 conformer 2, 3.77 kJ/mol
O 0.694 0.222 2.605
S 0.727 0.534 1.219
O 1.702 1.368 0.616
N -0.723 1.198 0.869
C -1.058 1.653 -0.399
N -2.289 1.755 -0.831
N -2.174 2.273 -2.088
N -0.944 2.465 -2.404
N -0.211 2.086 -1.334
C 0.764 -1.006 0.391
N 0.862 -1.172 -0.901
N 0.813 -2.528 -1.128
C 0.688 -3.113 0.038
N 0.642 -2.195 1.036
H -1.505 0.864 1.414
H 0.796 2.101 -1.334
H 0.631 -4.175 0.199
H 0.585 -2.331 2.031

18
O=S(=O)(Nc1nnn[nH]1)c1nnc[nH]1 conformer 3, 14.04 kJ/mol
O 1.840 -1.373 1.916
S 0.632 -0.962 1.310
O -0.642 -1.500 1.619
N 0.866 -1.251 -0.311
C -0.137 -1.112 -1.249
N -1.183 -0.321 -1.194
N -1.891 -0.566 -2.332
N -1.307 -1.446 -3.060
N -0.197 -1.816 -2.388
C 0.508 0.777 1.440
N 1.367 1.555 2.048
N 0.868 2.832 1.950
C -0.261 2.759 1.285
N -0.544 1.479 0.948
H 1.828 -1.205 -0.610
H 0.400 -2.545 -2.736
H -0.891 3.594 1.034
H -1.257 1.101 0.331

## C#CCC(=N)CC#C

conformer,shape,relative energy (kJ/mol)
1,C2-C3-C4-N5 -1°; C3-C4-C6-C7 54°,0.00
2,C2-C3-C4-N5 122°; C3-C4-C6-C7 -55°,6.66
3,C2-C3-C4-N5 -3°; C3-C4-C6-C7 54°,15.74

15
C#CCC(=N)CC#C conformer 1, 0.00 kJ/mol
C 2.991 0.431 1.418
C 1.909 0.026 1.078
C 0.605 -0.425 0.614
C 0.202 0.169 -0.724
N 0.876 0.996 -1.409
C -1.123 -0.315 -1.273
C -2.223 -0.156 -0.323
C -3.109 -0.012 0.481
H 3.943 0.778 1.738
H -0.165 -0.175 1.347
H 0.595 -1.514 0.527
H 1.753 1.213 -0.932
H -1.324 0.237 -2.188
H -1.029 -1.373 -1.533
H -3.900 0.118 1.176

15
C#CCC(=N)CC#C conformer 2, 6.66 kJ/mol
C -0.613 -1.360 -2.412
C -0.321 -1.323 -1.244
C 0.009 -1.247 0.177
C -0.662 -0.068 0.854
N -1.449 -0.150 1.848
C -0.356 1.300 0.287
C 1.080 1.571 0.249
C 2.269 1.765 0.228
H -0.863 -1.404 -3.443
H 1.091 -1.137 0.284
H -0.287 -2.168 0.679
H -1.587 -1.123 2.117
H -0.754 1.354 -0.728
H -0.870 2.038 0.898
H 3.313 1.952 0.207

15
C#CCC(=N)CC#C conformer 3, 15.74 kJ/mol
C 3.216 -0.558 1.191
C 2.067 -0.592 0.831
C 0.673 -0.666 0.419
C 0.253 0.375 -0.591
N 1.064 1.269 -0.982
C -1.174 0.231 -1.096
C -2.161 0.176 -0.020
C -2.956 0.137 0.885
H 4.230 -0.513 1.499
H 0.462 -1.655 0.001
H 0.020 -0.572 1.289
H 0.614 1.891 -1.652
H -1.401 1.061 -1.764
H -1.242 -0.688 -1.685
H -3.662 0.105 1.676

## O=S(=O)(Nc1cnn[nH]1)c1cccc2ccccc12

conformer,shape,relative energy (kJ/mol)
1,O1-S2-N4-C5 -56°; S2-N4-C5-C6 -123°; O1-S2-C10-C11 3°,0.00
2,O1-S2-N4-C5 175°; S2-N4-C5-C6 116°; O1-S2-C10-C11 9°,3.48

## C#CCC=C=CC1CCC1

conformer,shape,relative energy (kJ/mol)
1,C2-C3-C4-C5 -122°; C5-C6-C7-C8 -129°,0.00
2,C2-C3-C4-C5 125°; C5-C6-C7-C8 -127°,0.33
3,C2-C3-C4-C5 122°; C5-C6-C7-C8 7°,1.78
4,C2-C3-C4-C5 -123°; C5-C6-C7-C8 132°,5.19
5,C2-C3-C4-C5 -122°; C5-C6-C7-C8 172°,8.72